Calculated reaction energies (isolated molecules, 298.15 K, machine-learned potential, ±0.7 kcal/mol)

reaction: heat of reaction (kcal/mol) | Gibbs energy of reaction (kcal/mol)
CN(C)CC(=O)CN(C)C + hydrogen cyanide, C#N = CN(C)CC(O)(C#N)CN(C)C: -13.4 | -1.8